## Calculated effects of one substituent (isolated molecules, 298.15 K, ±0.6 kcal/mol)

### Bond dissociation enthalpy

{"substituent": "nitro", "molecule": "CS(=O)(=O)C(NC(=O)c1ccccc1)[N+](=O)[O-]", "product": "CS(=O)(=O)C(NC(=O)c1[c]cccc1)[N+](=O)[O-] + [H]", "bond_dissociation_enthalpy_kcal_per_mol": 111.7}
{"substituent": "methoxy", "molecule": "COC(NC(=O)c1ccccc1)S(C)(=O)=O", "product": "COC(NC(=O)c1[c]cccc1)S(C)(=O)=O + [H]", "bond_dissociation_enthalpy_kcal_per_mol": 110.1}
{"substituent": "methyl", "molecule": "CC(NC(=O)c1ccccc1)S(C)(=O)=O", "product": "CC(NC(=O)c1[c]cccc1)S(C)(=O)=O + [H]", "bond_dissociation_enthalpy_kcal_per_mol": 111.0}
{"substituent": "methylsulfonyl", "molecule": "CS(=O)(=O)C(NC(=O)c1ccccc1)S(C)(=O)=O", "product": "CS(=O)(=O)C(NC(=O)c1[c]cccc1)S(C)(=O)=O + [H]", "bond_dissociation_enthalpy_kcal_per_mol": 111.6}
{"substituent": "hydroxy", "molecule": "CS(=O)(=O)C(O)NC(=O)c1ccccc1", "product": "CS(=O)(=O)C(O)NC(=O)c1[c]cccc1 + [H]", "bond_dissociation_enthalpy_kcal_per_mol": 111.2}
{"substituent": "acetoxy", "molecule": "CC(=O)OC(NC(=O)c1ccccc1)S(C)(=O)=O", "product": "CC(=O)OC(NC(=O)c1[c]cccc1)S(C)(=O)=O + [H]", "bond_dissociation_enthalpy_kcal_per_mol": 111.4}
{"substituent": "cyclopropyl", "molecule": "CS(=O)(=O)C(NC(=O)c1ccccc1)C1CC1", "product": "CS(=O)(=O)C(NC(=O)c1[c]cccc1)C1CC1 + [H]", "bond_dissociation_enthalpy_kcal_per_mol": 113.3}
{"substituent": "fluoro", "molecule": "CS(=O)(=O)C(F)NC(=O)c1ccccc1", "product": "CS(=O)(=O)C(F)NC(=O)c1[c]cccc1 + [H]", "bond_dissociation_enthalpy_kcal_per_mol": 111.4}
{"substituent": "chloro", "molecule": "CS(=O)(=O)C(Cl)NC(=O)c1ccccc1", "product": "CS(=O)(=O)C(Cl)NC(=O)c1[c]cccc1 + [H]", "bond_dissociation_enthalpy_kcal_per_mol": 111.4}
{"substituent": "methylthio", "molecule": "CSC(NC(=O)c1ccccc1)S(C)(=O)=O", "product": "CSC(NC(=O)c1[c]cccc1)S(C)(=O)=O + [H]", "bond_dissociation_enthalpy_kcal_per_mol": 111.1}
{"substituent": "trifluoromethyl", "molecule": "CS(=O)(=O)C(NC(=O)c1ccccc1)C(F)(F)F", "product": "CS(=O)(=O)C(NC(=O)c1[c]cccc1)C(F)(F)F + [H]", "bond_dissociation_enthalpy_kcal_per_mol": 112.2}
{"substituent": "cyano", "molecule": "CS(=O)(=O)C(C#N)NC(=O)c1ccccc1", "product": "CS(=O)(=O)C(C#N)NC(=O)c1[c]cccc1 + [H]", "bond_dissociation_enthalpy_kcal_per_mol": 111.8}
{"substituent": "hydroxymethyl", "molecule": "CS(=O)(=O)C(CO)NC(=O)c1ccccc1", "product": "CS(=O)(=O)C(CO)NC(=O)c1[c]cccc1 + [H]", "bond_dissociation_enthalpy_kcal_per_mol": 113.5}
{"substituent": "acetyl", "molecule": "CC(=O)C(NC(=O)c1ccccc1)S(C)(=O)=O", "product": "CC(=O)C(NC(=O)c1[c]cccc1)S(C)(=O)=O + [H]", "bond_dissociation_enthalpy_kcal_per_mol": 111.5}
{"substituent": "ethynyl", "molecule": "C#CC(NC(=O)c1ccccc1)S(C)(=O)=O", "product": "C#CC(NC(=O)c1[c]cccc1)S(C)(=O)=O + [H]", "bond_dissociation_enthalpy_kcal_per_mol": 112.6}
{"substituent": "tert-butyl", "molecule": "CC(C)(C)C(NC(=O)c1ccccc1)S(C)(=O)=O", "product": "CC(C)(C)C(NC(=O)c1[c]cccc1)S(C)(=O)=O + [H]", "bond_dissociation_enthalpy_kcal_per_mol": 111.1}
{"substituent": "dimethylamino", "molecule": "CN(C)C(NC(=O)c1ccccc1)S(C)(=O)=O", "product": "CN(C)C(NC(=O)c1[c]cccc1)S(C)(=O)=O + [H]", "bond_dissociation_enthalpy_kcal_per_mol": 111.0}
{"substituent": "aminomethyl", "molecule": "CS(=O)(=O)C(CN)NC(=O)c1ccccc1", "product": "CS(=O)(=O)C(CN)NC(=O)c1[c]cccc1 + [H]", "bond_dissociation_enthalpy_kcal_per_mol": 114.6}
{"substituent": "methoxycarbonyl", "molecule": "COC(=O)C(NC(=O)c1ccccc1)S(C)(=O)=O", "product": "COC(=O)C(NC(=O)c1[c]cccc1)S(C)(=O)=O + [H]", "bond_dissociation_enthalpy_kcal_per_mol": 113.6}
{"substituent": "bromo", "molecule": "CS(=O)(=O)C(Br)NC(=O)c1ccccc1", "product": "CS(=O)(=O)C(Br)NC(=O)c1[c]cccc1 + [H]", "bond_dissociation_enthalpy_kcal_per_mol": 111.4}
{"substituent": "isopropyl", "molecule": "CC(C)C(NC(=O)c1ccccc1)S(C)(=O)=O", "product": "CC(C)C(NC(=O)c1[c]cccc1)S(C)(=O)=O + [H]", "bond_dissociation_enthalpy_kcal_per_mol": 111.0}
{"substituent": "vinyl", "molecule": "C=CC(NC(=O)c1ccccc1)S(C)(=O)=O", "product": "C=CC(NC(=O)c1[c]cccc1)S(C)(=O)=O + [H]", "bond_dissociation_enthalpy_kcal_per_mol": 111.0}
{"substituent": "carbamoyl", "molecule": "CS(=O)(=O)C(NC(=O)c1ccccc1)C(N)=O", "product": "CS(=O)(=O)C(NC(=O)c1[c]cccc1)C(N)=O + [H]", "bond_dissociation_enthalpy_kcal_per_mol": 111.7}
{"substituent": "acetamido", "molecule": "CC(=O)NC(NC(=O)c1ccccc1)S(C)(=O)=O", "product": "CC(=O)NC(NC(=O)c1[c]cccc1)S(C)(=O)=O + [H]", "bond_dissociation_enthalpy_kcal_per_mol": 112.0}
{"substituent": "formyl", "molecule": "CS(=O)(=O)C(C=O)NC(=O)c1ccccc1", "product": "CS(=O)(=O)C(C=O)NC(=O)c1[c]cccc1 + [H]", "bond_dissociation_enthalpy_kcal_per_mol": 111.5}
{"substituent": "amino", "molecule": "CS(=O)(=O)C(N)NC(=O)c1ccccc1", "product": "CS(=O)(=O)C(N)NC(=O)c1[c]cccc1 + [H]", "bond_dissociation_enthalpy_kcal_per_mol": 111.1}
{"substituent": "carboxy", "molecule": "CS(=O)(=O)C(NC(=O)c1ccccc1)C(=O)O", "product": "CS(=O)(=O)C(NC(=O)c1[c]cccc1)C(=O)O + [H]", "bond_dissociation_enthalpy_kcal_per_mol": 113.3}
{"substituent": "ethyl", "molecule": "CCC(NC(=O)c1ccccc1)S(C)(=O)=O", "product": "CCC(NC(=O)c1[c]cccc1)S(C)(=O)=O + [H]", "bond_dissociation_enthalpy_kcal_per_mol": 112.4}
{"substituent": "H", "molecule": "CS(=O)(=O)CNC(=O)c1ccccc1", "product": "CS(=O)(=O)CNC(=O)c1[c]cccc1 + [H]", "bond_dissociation_enthalpy_kcal_per_mol": 111.0}
{"substituent": "mercapto", "molecule": "CS(=O)(=O)C(S)NC(=O)c1ccccc1", "product": "CS(=O)(=O)C(S)NC(=O)c1[c]cccc1 + [H]", "bond_dissociation_enthalpy_kcal_per_mol": 111.6}

### Deprotonation enthalpy

{"substituent": "ethynyl", "molecule": "C#CCC(=O)NCCl", "product": "C#C[CH-]C(=O)NCCl", "deprotonation_enthalpy_kcal_per_mol": 346.2}
{"substituent": "trifluoromethyl", "molecule": "O=C(CC(F)(F)F)NCCl", "product": "O=C([CH-]C(F)(F)F)NCCl", "deprotonation_enthalpy_kcal_per_mol": 345.8}
{"substituent": "benzyl", "molecule": "O=C(CCc1ccccc1)NCCl", "product": "O=C([CH-]Cc1ccccc1)NCCl", "deprotonation_enthalpy_kcal_per_mol": 359.1}
{"substituent": "phosphono", "molecule": "O=C(CP(=O)(O)O)NCCl", "product": "O=C([CH-]P(=O)(O)O)NCCl", "deprotonation_enthalpy_kcal_per_mol": 335.5}
{"substituent": "carboxy", "molecule": "O=C(O)CC(=O)NCCl", "product": "O=C(O)[CH-]C(=O)NCCl", "deprotonation_enthalpy_kcal_per_mol": 332.9}
{"substituent": "vinyl", "molecule": "C=CCC(=O)NCCl", "product": "C=C[CH-]C(=O)NCCl", "deprotonation_enthalpy_kcal_per_mol": 352.5}
{"substituent": "formyl", "molecule": "O=CCC(=O)NCCl", "product": "O=C[CH-]C(=O)NCCl", "deprotonation_enthalpy_kcal_per_mol": 328.8}
{"substituent": "nitrosooxy", "molecule": "O=NOCC(=O)NCCl", "product": "O=NO[CH-]C(=O)NCCl", "deprotonation_enthalpy_kcal_per_mol": 354.5}
{"substituent": "acetoxy", "molecule": "CC(=O)OCC(=O)NCCl", "product": "CC(=O)O[CH-]C(=O)NCCl", "deprotonation_enthalpy_kcal_per_mol": 359.5}
{"substituent": "ethyl", "molecule": "CCCC(=O)NCCl", "product": "CC[CH-]C(=O)NCCl", "deprotonation_enthalpy_kcal_per_mol": 365.2}
{"substituent": "mercapto", "molecule": "O=C(CS)NCCl", "product": "O=C([CH-]S)NCCl", "deprotonation_enthalpy_kcal_per_mol": 351.7}
{"substituent": "isopropyl", "molecule": "CC(C)CC(=O)NCCl", "product": "CC(C)[CH-]C(=O)NCCl", "deprotonation_enthalpy_kcal_per_mol": 364.7}
{"substituent": "bromo", "molecule": "O=C(CBr)NCCl", "product": "O=C([CH-]Br)NCCl", "deprotonation_enthalpy_kcal_per_mol": 354.8}
{"substituent": "tert-butyl", "molecule": "CC(C)(C)CC(=O)NCCl", "product": "CC(C)(C)[CH-]C(=O)NCCl", "deprotonation_enthalpy_kcal_per_mol": 361.9}
{"substituent": "acetyl", "molecule": "CC(=O)CC(=O)NCCl", "product": "CC(=O)[CH-]C(=O)NCCl", "deprotonation_enthalpy_kcal_per_mol": 331.9}
{"substituent": "dimethoxyphosphoryloxy", "molecule": "COP(=O)(OC)OCC(=O)NCCl", "product": "COP(=O)(OC)O[CH-]C(=O)NCCl", "deprotonation_enthalpy_kcal_per_mol": 355.8}
{"substituent": "aminomethyl", "molecule": "NCCC(=O)NCCl", "product": "NC[CH-]C(=O)NCCl", "deprotonation_enthalpy_kcal_per_mol": 363.2}
{"substituent": "methylthio", "molecule": "CSCC(=O)NCCl", "product": "CS[CH-]C(=O)NCCl", "deprotonation_enthalpy_kcal_per_mol": 353.1}
{"substituent": "methylsulfonyl", "molecule": "CS(=O)(=O)CC(=O)NCCl", "product": "CS(=O)(=O)[CH-]C(=O)NCCl", "deprotonation_enthalpy_kcal_per_mol": 338.7}
{"substituent": "nitro", "molecule": "O=C(C[N+](=O)[O-])NCCl", "product": "O=C([CH-][N+](=O)[O-])NCCl", "deprotonation_enthalpy_kcal_per_mol": 324.1}
{"substituent": "cyano", "molecule": "N#CCC(=O)NCCl", "product": "N#C[CH-]C(=O)NCCl", "deprotonation_enthalpy_kcal_per_mol": 334.4}
{"substituent": "carbamoyl", "molecule": "NC(=O)CC(=O)NCCl", "product": "NC(=O)[CH-]C(=O)NCCl", "deprotonation_enthalpy_kcal_per_mol": 339.2}
{"substituent": "phenyl", "molecule": "O=C(Cc1ccccc1)NCCl", "product": "O=C([CH-]c1ccccc1)NCCl", "deprotonation_enthalpy_kcal_per_mol": 350.7}
{"substituent": "H", "molecule": "CC(=O)NCCl", "product": "[CH2-]C(=O)NCCl", "deprotonation_enthalpy_kcal_per_mol": 364.8}
{"substituent": "fluoro", "molecule": "O=C(CF)NCCl", "product": "O=C([CH-]F)NCCl", "deprotonation_enthalpy_kcal_per_mol": 363.9}
{"substituent": "methoxycarbonyl", "molecule": "COC(=O)CC(=O)NCCl", "product": "COC(=O)[CH-]C(=O)NCCl", "deprotonation_enthalpy_kcal_per_mol": 336.0}
{"substituent": "cyclopropyl", "molecule": "O=C(CC1CC1)NCCl", "product": "O=C([CH-]C1CC1)NCCl", "deprotonation_enthalpy_kcal_per_mol": 362.9}
{"substituent": "acetamido", "molecule": "CC(=O)NCC(=O)NCCl", "product": "CC(=O)N[CH-]C(=O)NCCl", "deprotonation_enthalpy_kcal_per_mol": 356.8}
{"substituent": "hydroxymethyl", "molecule": "O=C(CCO)NCCl", "product": "O=C([CH-]CO)NCCl", "deprotonation_enthalpy_kcal_per_mol": 357.4}
{"substituent": "chloro", "molecule": "O=C(CCl)NCCl", "product": "O=C([CH-]Cl)NCCl", "deprotonation_enthalpy_kcal_per_mol": 355.9}

### Hydrogenation of the C=O bond with [H][H]

{"substituent": "cyanomethyl", "molecule": "N#CCC(=O)Cc1ccccc1", "product": "N#CCC(O)Cc1ccccc1", "reaction_enthalpy_kcal_per_mol": -17.6}
{"substituent": "silyl", "molecule": "O=C([SiH3])Cc1ccccc1", "product": "OC([SiH3])Cc1ccccc1", "reaction_enthalpy_kcal_per_mol": -18.5}
{"substituent": "fluoromethyl", "molecule": "O=C(CF)Cc1ccccc1", "product": "OC(CF)Cc1ccccc1", "reaction_enthalpy_kcal_per_mol": -18.0}
{"substituent": "hydroxymethyl", "molecule": "O=C(CO)Cc1ccccc1", "product": "OCC(O)Cc1ccccc1", "reaction_enthalpy_kcal_per_mol": -15.6}
{"substituent": "allyl", "molecule": "C=CCC(=O)Cc1ccccc1", "product": "C=CCC(O)Cc1ccccc1", "reaction_enthalpy_kcal_per_mol": -16.2}
{"substituent": "H", "molecule": "O=CCc1ccccc1", "product": "OCCc1ccccc1", "reaction_enthalpy_kcal_per_mol": -18.4}